## Isomers of C6H9NO, computed (isolated molecules, 298.15 K, machine-learned potential, ±0.8 kJ/mol)

isomer          enthalpy above the lowest of these (kJ/mol)
C#CC/C=C(\O)CN  0
C#CC/C=C(/O)CN  11